A distorted molecule: calculated positions (Å) and forces (eV/Å, ±0.009); atoms in the order of the SMILES, hydrogens last

C=CN1C[C@@H]1C#N

Energy above the relaxed shape: 3.239 eV

13
positions, forces
C 1.104 1.822 0.651 -0.001 0.039 0.021
C 1.168 0.685 -0.039 -0.013 0.046 -0.043
N 0.412 -0.471 0.245 0.349 0.456 0.782
C -0.968 -0.317 0.646 0.267 0.477 0.531
C -0.628 -0.821 -0.718 0.937 12.822 2.246
C -0.739 -1.998 -0.992 -2.899 -25.958 -6.285
N -0.904 -3.336 -1.322 1.437 11.648 2.855
H 0.418 1.952 1.475 0.007 -0.003 -0.003
H 1.773 2.634 0.414 -0.006 -0.010 0.003
H 1.876 0.546 -0.845 -0.003 -0.008 0.005
H -1.370 0.686 0.694 -0.002 0.039 -0.033
H -1.317 -1.017 1.391 -0.027 -0.067 -0.097
H -0.795 -0.141 -1.542 -0.045 0.520 0.017